**Isomers, calculated (isolated molecules, 298.15 K)**

C6H11BrS (±0.8 kJ/mol):

| isomer | enthalpy above the lowest of these (kJ/mol) |
| --- | --- |
| S[C@@H]1CCCC[C@H]1Br | 0.0 |
| S[C@@H]1CCCC[C@@H]1Br | 1.1 |

C8H12OS (±1.9 kJ/mol):

| isomer | enthalpy above the lowest of these (kJ/mol) |
| --- | --- |
| C=C(/C=C/CC(C)=O)SC | 0.0 |
| C=CS[C@@H](C=C)CC(C)=O | 20.7 |
| C=CC/C=C\S[C@@H](O)C=C | 91.0 |
| C=C[C@@H](O)S/C=C\C1CC1 | 110.9 |
| C=CCC(=C)/C=C/[S@@](C)=O | 125.8 |
| C=CC/C=C/C(=C)[S@@](C)=O | 129.4 |

C13H18O2S (±1.1 kJ/mol):

| isomer | enthalpy above the lowest of these (kJ/mol) |
| --- | --- |
| CS(=O)(=O)[C@H]1CC[C@H](c2ccccc2)CC1 | 0.0 |
| CS(=O)(=O)[C@H]1CC[C@@H](c2ccccc2)CC1 | 5.0 |

C10H10BNO3 (±3 kJ/mol):

| isomer | enthalpy above the lowest of these (kJ/mol) |
| --- | --- |
| N#Cc1ccc(C/C(O)=C/B(O)O)cc1 | 0.0 |
| N#Cc1ccc(C[C@@H](C=O)B(O)O)cc1 | 6.4 |
| N#Cc1ccc(/C=C(\O)CB(O)O)cc1 | 13.1 |
| N#Cc1ccc(/C=C/[C@@H](O)B(O)O)cc1 | 50.4 |
| N#Cc1ccc(CO/C=C\B(O)O)cc1 | 72.7 |
| N#Cc1ccc(/C=C/OCB(O)O)cc1 | 78.3 |